**Electron affinities of radicals, calculated (isolated molecules, 298.15 K, from a machine-learned potential, ±0.02 eV)**

| radical | anion | electron affinity (eV) |
| --- | --- | --- |
| [NH]C1CCC([N+](=O)[O-])CC1 | [NH-]C1CCC([N+](=O)[O-])CC1 | 1.319 |